Distorted molecules, computed positions (nm), displacements from the relaxed shape (nm), forces (kJ/mol/nm, ±9) and work on the way back, half of force times distance (kJ/mol). Atoms in the order of the SMILES, hydrogens last

N#C[C@@H](Cc1ccc(C(F)(F)F)cc1)C(F)(F)F:

25
positions, displacements, forces, work
N -0.1469 0.3045 0.0539 0.0000 0.0000 0.0000 -53 21 32 0.0
C -0.0552 0.2692 -0.0067 0.0000 0.0000 0.0000 45 -20 -24 0.0
C 0.0579 0.2195 -0.0853 0.0000 0.0000 0.0000 2 23 -35 0.0
C 0.0232 0.0862 -0.1541 0.0000 0.0000 0.0000 38 -14 1 0.0
C -0.0008 -0.0231 -0.0536 0.0000 0.0000 0.0000 -150 -52 87 0.0
C -0.1289 -0.0474 -0.0042 0.0000 0.0000 0.0000 27 14 -23 0.0
C -0.1503 -0.1466 0.0906 0.0000 0.0000 0.0000 26 6 3 0.0
C -0.0430 -0.2221 0.1366 0.0000 0.0000 0.0000 18 -25 -2 0.0
C -0.0658 -0.3268 0.2416 0.0000 0.0000 0.0000 -12 -4 7 0.0
F -0.1847 -0.3862 0.2274 0.0000 0.0000 0.0000 5 1 6 0.0
F 0.0275 -0.4225 0.2381 0.0000 0.0000 0.0000 -3 8 -3 0.0
F -0.0631 -0.2743 0.3649 0.0000 0.0000 0.0000 0 1 -2 0.0
C 0.0853 -0.1988 0.0884 0.0000 0.0000 0.0000 -119 -23 55 0.0
C 0.1057 -0.0995 -0.0064 0.0000 0.0000 0.0000 -5693 -973 2185 0.0
C 0.1001 0.3248 -0.1870 0.0000 0.0000 0.0000 -11 1 12 0.0
F 0.0046 0.3475 -0.2771 0.0000 0.0000 0.0000 12 -2 8 0.0
F 0.1295 0.4404 -0.1280 0.0000 0.0000 0.0000 2 -17 -12 0.0
F 0.2090 0.2836 -0.2525 0.0000 0.0000 0.0000 -6 9 6 0.0
H 0.1429 0.2057 -0.0184 0.0000 0.0000 0.0000 5 0 10 0.0
H -0.0647 0.1009 -0.2166 0.0000 0.0000 0.0000 -8 -2 -3 0.0
H 0.1065 0.0596 -0.2190 0.0000 0.0000 0.0000 -1 9 -1 0.0
H -0.2123 0.0114 -0.0397 0.0000 0.0000 0.0000 -20 9 -5 0.0
H -0.2498 -0.1654 0.1281 0.0000 0.0000 0.0000 -5 -5 2 0.0
H 0.1681 -0.2585 0.1239 0.0000 0.0000 0.0000 -9 17 -17 0.0
H 0.1934 -0.0843 -0.0403 -0.0119 -0.0022 0.0047 5911 1020 -2287 41.7

Sum of the work: 41.7 kJ/mol. Energy above the relaxed shape: 36.8 kJ/mol

C=C/C=C(\[SiH3])C(=O)C(=O)OC:

21
positions, displacements, forces, work
C 0.2682 0.0084 -0.2215 -0.0032 -0.0040 0.0046 2706 -1001 -2918 9.0
C 0.2034 0.0963 -0.1481 0.0080 0.0051 0.0006 -3017 -5541 2418 25.5
C 0.1025 0.0325 -0.0565 0.0064 -0.0031 0.0026 -2365 4473 1624 12.4
C 0.0037 0.1066 0.0323 -0.0118 0.0013 0.0077 5154 -3615 -4720 50.9
Si 0.0077 0.2899 0.0552 -0.0002 -0.0012 0.0040 370 674 -2163 4.8
C -0.0879 0.0273 0.1156 -0.0046 -0.0071 0.0081 11369 -3246 -10271 56.2
O -0.1489 0.0910 0.1761 0.0087 -0.0034 -0.0067 -12302 9023 11920 108.8
C -0.0799 -0.1109 0.1083 0.0128 0.0072 0.0050 -3698 -7699 -263 52.0
O 0.0045 -0.1943 0.1215 0.0043 -0.0027 -0.0039 1398 846 180 -1.5
O -0.2122 -0.1605 0.0836 0.0046 -0.0029 0.0068 1219 3609 -119 2.8
C -0.2316 -0.2962 0.0815 0.0042 0.0036 0.0021 -2188 -498 1032 4.4
H 0.2491 -0.1107 -0.2254 -0.0116 -0.0154 -0.0021 541 3089 254 27.2
H 0.3497 0.0593 -0.2908 0.0041 0.0058 0.0021 -1561 -1728 1109 7.0
H 0.2092 0.1942 -0.1468 0.0017 -0.0043 0.0055 812 4393 -251 9.4
H 0.1019 -0.0727 -0.0694 0.0130 0.0000 -0.0090 -326 -900 424 4.0
H -0.1199 0.3585 0.0209 0.0058 0.0174 0.0058 211 -224 -10 1.4
H 0.1233 0.3547 -0.0294 0.0152 -0.0021 0.0056 -1061 -670 574 5.8
H 0.0410 0.3159 0.1870 0.0024 -0.0066 -0.0046 361 397 1895 5.2
H -0.1971 -0.3351 0.1764 0.0166 0.0032 -0.0022 -671 -415 550 6.8
H -0.3439 -0.3098 0.0561 -0.0041 0.0058 0.0021 2002 -98 676 3.7
H -0.1696 -0.3452 0.0153 0.0008 0.0025 0.0083 1048 -867 -1940 8.7

Sum of the work: 404.7 kJ/mol. Energy above the relaxed shape: 397.7 kJ/mol